**Geometry and vibrations, calculated (gas phase, Å, at the energy minimum)**

O[C@@]1(/C=N/c2ccnnn2)COC[C@@H]2CCCCS[C@@H]21, C13H18N4O2S:

Vibrational wavenumbers, cm⁻¹: 23, 32, 50, 85, 102, 112, 155, 170, 210, 219, 233, 242, 267, 288, 316, 340, 347, 364, 372, 380, 423, 459, 479, 499, 528, 542, 556, 592, 606, 682, 682, 751, 762, 792, 804, 826, 856, 870, 878, 913, 918, 943, 964, 973, 982, 998, 1006, 1008, 1017, 1028, 1048, 1076, 1085, 1105, 1130, 1133, 1157, 1160, 1182, 1200, 1203, 1223, 1260, 1263, 1282, 1284, 1291, 1305, 1311, 1323, 1337, 1348, 1362, 1379, 1382, 1387, 1398, 1403, 1418, 1419, 1448, 1465, 1482, 1485, 1494, 1500, 1504, 1575, 1611, 1687, 2971, 2979, 3021, 3023, 3026, 3039, 3048, 3060, 3068, 3074, 3078, 3102, 3104, 3113, 3140, 3202, 3225, 3698
Zero-point energy: 195.4 kcal/mol
Entropy at 298.15 K (vibrations below 60 cm^-1 counted as 60): 560.5 J/(mol K)
Rotational constants (GHz): 0.588, 0.172, 0.151

38
O[C@@]1(/C=N/c2ccnnn2)COC[C@@H]2CCCCS[C@@H]21 C13H18N4O2S
N -1.3018 -2.2987 -0.4469
C 3.1526 0.4317 -0.1787
H -1.5193 2.1063 0.3706
H 0.1400 2.9871 -1.5601
H -5.5420 -3.9089 -0.0488
H -1.2278 2.7071 1.9973
H 4.0740 0.8066 -0.6209
C 2.0620 2.6187 -0.6121
C 0.6598 0.4919 -0.2567
C 2.0331 -1.5706 0.2116
C -0.7419 2.4472 1.0569
O 3.1578 -0.9695 -0.3752
C -0.0131 3.6587 0.4957
H 3.1667 0.6558 0.8969
C -3.5888 -3.0643 -0.4019
N -3.0619 -4.1997 2.0171
H 1.9547 0.8771 -1.8814
H -0.1991 0.8087 -0.8505
H 2.1134 -2.6403 0.0300
O 0.7276 -1.3352 -1.7853
C -0.4272 -1.7156 0.2749
H 2.0182 -1.3870 1.2958
H -0.4864 -1.6953 1.3598
S 0.3016 1.0204 1.4521
N -4.2711 -4.3159 1.5054
H -0.7647 4.4335 0.3212
H 2.4530 2.8137 0.3905
H -3.7830 -2.6189 -1.3653
C 1.9456 1.1070 -0.8131
C -4.5344 -3.7634 0.3135
H 0.6674 4.0451 1.2578
H 2.8204 2.9771 -1.3107
C -2.3471 -2.9698 0.2049
C 0.7320 -1.0477 -0.4060
H 1.0518 4.4220 -1.1752
C 0.7785 3.4372 -0.7943
N -2.1016 -3.5438 1.3866
H -0.0991 -1.8083 -1.9553

O[C@@]1(/C=N/c2ccnnn2)COC[C@@H]2CCCCS[C@H]21, C13H18N4O2S:

Vibrational wavenumbers, cm⁻¹: 27, 32, 44, 82, 94, 108, 160, 182, 186, 215, 232, 276, 278, 284, 298, 328, 334, 350, 364, 388, 414, 424, 443, 502, 512, 551, 568, 598, 626, 680, 682, 736, 786, 804, 808, 840, 858, 868, 874, 914, 926, 939, 958, 972, 986, 993, 1007, 1008, 1024, 1030, 1068, 1079, 1085, 1113, 1118, 1132, 1148, 1159, 1162, 1191, 1216, 1229, 1249, 1266, 1280, 1283, 1301, 1304, 1316, 1328, 1337, 1352, 1362, 1381, 1390, 1392, 1399, 1407, 1411, 1419, 1444, 1473, 1482, 1486, 1491, 1499, 1504, 1575, 1611, 1697, 2962, 2972, 3014, 3018, 3022, 3026, 3056, 3062, 3065, 3069, 3079, 3093, 3104, 3115, 3116, 3203, 3226, 3713
Zero-point energy: 195.3 kcal/mol
Entropy at 298.15 K (vibrations below 60 cm^-1 counted as 60): 562.7 J/(mol K)
Rotational constants (GHz): 0.643, 0.167, 0.144

38
O[C@@]1(/C=N/c2ccnnn2)COC[C@@H]2CCCCS[C@H]21 C13H18N4O2S
H -0.7225 -0.4420 2.5645
C 2.2703 -0.5477 -0.9422
H 0.3236 1.0747 -2.1911
H 2.0287 -0.8020 -1.9840
C 1.6051 -2.6471 -0.1644
C -0.0950 -0.8668 -0.2248
C -2.2950 -1.9593 2.3671
H 0.7231 -1.7559 1.5319
H 1.2843 1.5579 0.9811
C 0.4337 3.5313 -1.6182
O 2.6505 -1.6990 -0.2341
O 1.3924 0.5973 0.9906
H -0.2288 -4.1494 0.6069
S -1.6376 -0.1158 0.3672
C -1.3590 -3.1347 2.1060
H -1.4499 -3.0826 -0.0572
C -0.4354 5.6442 -2.0681
H 2.0061 -3.4985 0.3825
H -0.5692 -3.1407 2.8629
H 3.1228 0.1278 -0.9277
N 0.7192 3.3937 -2.9162
H -0.3276 -1.1841 -1.2477
H 1.3287 -2.9819 -1.1753
H -2.3602 0.1846 2.5499
H -2.6204 -2.0093 3.4097
C -0.6961 -3.1684 0.7292
C 0.6742 1.2974 -1.1825
C 0.3787 -2.0916 0.5518
N 0.7727 2.4885 -0.7447
C -1.7071 -0.5740 2.1180
C 1.0597 0.1529 -0.2983
H -3.1907 -2.0607 1.7508
C -0.1523 4.6847 -1.1227
N -0.1548 5.4787 -3.3681
N 0.4202 4.3624 -3.7670
H -1.9281 -4.0553 2.2499
H -0.3674 4.8035 -0.0722
H -0.8970 6.5873 -1.8135

O[C@@]1(/C=N/c2ccnnn2)COC[C@H]2CCCCS[C@@H]21, C13H18N4O2S:

Vibrational wavenumbers, cm⁻¹: 19, 34, 44, 83, 95, 107, 147, 179, 201, 218, 233, 239, 254, 286, 304, 318, 347, 360, 375, 393, 432, 458, 468, 496, 515, 538, 568, 605, 618, 670, 683, 687, 779, 802, 808, 819, 860, 871, 878, 889, 924, 941, 967, 978, 986, 990, 992, 1007, 1022, 1029, 1065, 1084, 1090, 1104, 1116, 1135, 1147, 1159, 1170, 1186, 1196, 1232, 1244, 1269, 1277, 1286, 1287, 1307, 1310, 1333, 1339, 1350, 1366, 1376, 1389, 1393, 1396, 1401, 1413, 1418, 1426, 1464, 1482, 1496, 1498, 1500, 1512, 1574, 1609, 1690, 3003, 3021, 3024, 3027, 3038, 3043, 3045, 3056, 3071, 3075, 3076, 3079, 3090, 3102, 3134, 3201, 3224, 3746
Zero-point energy: 195.4 kcal/mol
Entropy at 298.15 K (vibrations below 60 cm^-1 counted as 60): 562.8 J/(mol K)
Rotational constants (GHz): 0.529, 0.191, 0.171

38
O[C@@]1(/C=N/c2ccnnn2)COC[C@H]2CCCCS[C@@H]21 C13H18N4O2S
N -2.3868 2.8340 -0.5496
H -2.0906 -3.5661 -1.0677
S -1.4674 -1.4140 -0.3890
H 2.9993 -1.5640 0.4512
C -0.9554 4.5459 0.2653
C 1.2365 -0.5623 -0.3321
O -0.9617 -0.6056 2.6703
C -1.1334 -3.1576 -0.7442
H -0.4097 -2.9920 -2.7532
C -1.2912 3.2088 0.1177
N -2.9486 5.0366 -0.9409
N -0.4440 2.2175 0.6335
H 2.0137 -3.3458 -2.2078
H -0.0591 4.8488 0.7842
C 1.1520 0.4187 2.2007
H 3.1621 0.1971 0.3302
H 1.0512 0.5197 3.2784
C 1.3288 -2.8810 -1.4975
H -1.7037 6.5048 -0.2385
C -0.2108 -0.0067 1.6279
C 0.0588 -1.0325 0.5118
H -2.0862 1.0680 1.1419
N -3.1942 3.7484 -1.0645
C -1.8459 5.4349 -0.2909
H 1.4462 1.3768 1.7665
C 1.4686 -1.3577 -1.6168
C 2.4744 -0.6176 0.5819
H 2.4740 -1.1138 -1.9702
H 0.7814 -1.0017 -2.3856
H 1.6489 -3.2227 -0.5083
C -0.9994 1.1703 1.1022
C -0.0725 -3.4138 -1.8039
H 1.0494 0.4767 -0.6138
O 2.1373 -0.5602 1.9605
H -0.8692 -3.6427 0.1974
H -0.0130 -4.4968 -1.9421
H -1.6753 -1.1050 2.2545
H 0.3353 -1.9477 1.0405